Reaction energies (computed, isolated molecules, 298.15 K, machine-learned potential, ±3 kJ/mol)

reaction	type	heat of reaction (kJ/mol)	ΔG (kJ/mol)
C#CCCP(C)(=O)CCl + Cl → C#CCCP(C)(C)=O + ClCl	reverse of the chlorination of a saturated carbon	106	103